Calculated enthalpies of homolysis of CC(NN)c1cscn1 (gas phase, 298.15 K, ±2 kJ/mol):

bond	radicals formed	enthalpy of homolysis (kJ/mol)
C-C	[CH3] + NN[CH]c1cscn1	319
C-N	C[CH]c1cscn1 + [NH]N	239
N-N	CC([NH])c1cscn1 + [NH2]	274
C-C	C[CH]NN + [c]1cscn1	419
C-H	[CH2]C(NN)c1cscn1 + [H]	430
C-H	C[C](NN)c1cscn1 + [H]	342
N-H	CC([N]N)c1cscn1 + [H]	333
N-H	CC(N[NH])c1cscn1 + [H]	344
C-H	CC(NN)c1[c]scn1 + [H]	498
C-H	CC(NN)c1cs[c]n1 + [H]	466